# Conformers, calculated (gas phase, atoms numbered as in the SMILES, hydrogens last, machine-learned potential, ±0.4 kJ/mol)

## O=S(=O)(NC1CCCCC1)[C@H]1C[C@@H]2CCCC[C@@H]2N1

conformer: shape, relative energy (kJ/mol)
1: O1-S2-N4-C5 -45°; S2-N4-C5-C6 130°; O1-S2-C11-C12 -76°; N4 on C5 equatorial; C12 on C13 axial; N19 on C18 equatorial; hydrogen bond N19-H···O1 2.28 Å, 0.0
2: O1-S2-N4-C5 135°; S2-N4-C5-C6 156°; O1-S2-C11-C12 -173°; N4 on C5 equatorial; C12 on C13 axial; N19 on C18 equatorial, 0.7
3: O1-S2-N4-C5 135°; S2-N4-C5-C6 -79°; O1-S2-C11-C12 69°, 1.6
4: O1-S2-N4-C5 19°; S2-N4-C5-C6 -94°; O1-S2-C11-C12 -172°, 8.8
5: O1-S2-N4-C5 -152°; S2-N4-C5-C6 -150°; O1-S2-C11-C12 70°, 13.2

## C=C(NN)N1[C@H](NN)CC[C@H]2c3nc[nH]c3O[C@@H]21

1: C1-C2-N3-N4 -15°; C2-N3-N4-H22 -37°; C1-C2-N5-C6 -132°; N5-C6-N7-N8 71°; C6-N7-N8-H26 -149°, 0.0
2: C1-C2-N3-N4 -134°; C2-N3-N4-H22 -90°; C1-C2-N5-C6 -59°; N5-C6-N7-N8 -55°; C6-N7-N8-H26 33°, 2.5
3: C1-C2-N3-N4 -9°; C2-N3-N4-H22 -37°; C1-C2-N5-C6 -114°; N5-C6-N7-N8 163°; C6-N7-N8-H26 155°, 3.8
4: C1-C2-N3-N4 -105°; C2-N3-N4-H22 -83°; C1-C2-N5-C6 -114°; N5-C6-N7-N8 69°; C6-N7-N8-H26 -94°, 8.9
5: C1-C2-N3-N4 -136°; C2-N3-N4-H22 30°; C1-C2-N5-C6 -96°; N5-C6-N7-N8 164°; C6-N7-N8-H26 83°, 12.9

## C=C(NN)N1[C@H](NN)CC[C@@H]2c3nc[nH]c3O[C@@H]21

1: C1-C2-N3-N4 12°; C2-N3-N4-H22 -81°; C1-C2-N5-C6 128°; N5-C6-N7-N8 -64°; C6-N7-N8-H26 -162°, 0.0
2: C1-C2-N3-N4 -10°; C2-N3-N4-H22 -41°; C1-C2-N5-C6 -156°; N5-C6-N7-N8 177°; C6-N7-N8-H26 -154°, 9.1
3: C1-C2-N3-N4 10°; C2-N3-N4-H22 -76°; C1-C2-N5-C6 -52°; N5-C6-N7-N8 178°; C6-N7-N8-H26 93°, 14.1
4: C1-C2-N3-N4 111°; C2-N3-N4-H22 82°; C1-C2-N5-C6 -22°; N5-C6-N7-N8 162°; C6-N7-N8-H26 149°, 16.4
5: C1-C2-N3-N4 -10°; C2-N3-N4-H22 152°; C1-C2-N5-C6 -149°; N5-C6-N7-N8 -179°; C6-N7-N8-H26 -152°, 19.0

## COC(=O)C[C@H](Cl)c1ccc(OC)cc1

1: C1-O2-C3-O4 1°; O2-C3-C5-C6 -145°; C3-C5-C6-Cl7 -171°; C5-C6-C8-C9 -113°; C10-C11-O12-C13 -1°, 0.0
2: C1-O2-C3-O4 1°; O2-C3-C5-C6 -140°; C3-C5-C6-Cl7 -171°; C5-C6-C8-C9 -110°; C10-C11-O12-C13 0°, 0.1
3: C1-O2-C3-O4 1°; O2-C3-C5-C6 -148°; C3-C5-C6-Cl7 -170°; C5-C6-C8-C9 -109°; C10-C11-O12-C13 -180°, 0.8
4: C1-O2-C3-O4 0°; O2-C3-C5-C6 140°; C3-C5-C6-Cl7 -66°; C5-C6-C8-C9 -121°; C10-C11-O12-C13 0°, 1.4
5: C1-O2-C3-O4 0°; O2-C3-C5-C6 142°; C3-C5-C6-Cl7 -69°; C5-C6-C8-C9 -121°; C10-C11-O12-C13 -179°, 2.3

## CC[C@H](C)[C@H](C(F)F)N(C)c1c[nH]c(SCF)c1P(C)C

1: C1-C2-C3-C4 -80°; C2-C3-C5-C6 72°; C3-C5-C6-F7 -38°; C3-C5-N9-C10 -47°; C5-N9-C11-C12 37°, 0.0
2: C1-C2-C3-C4 -81°; C2-C3-C5-C6 40°; C3-C5-C6-F7 51°; C3-C5-N9-C10 -133°; C5-N9-C11-C12 -90°, 0.7
3: C1-C2-C3-C4 -167°; C2-C3-C5-C6 50°; C3-C5-C6-F7 -86°; C3-C5-N9-C10 173°; C5-N9-C11-C12 -30°, 4.3
4: C1-C2-C3-C4 -72°; C2-C3-C5-C6 43°; C3-C5-C6-F7 -73°; C3-C5-N9-C10 55°; C5-N9-C11-C12 118°, 7.3
5: C1-C2-C3-C4 -170°; C2-C3-C5-C6 -160°; C3-C5-C6-F7 37°; C3-C5-N9-C10 171°; C5-N9-C11-C12 -55°, 8.1

## C[Si](C)(C)[C@H](O)Cc1ccc(F)cc1

1: C1-Si2-C5-O6 -57°; Si2-C5-O6-H25 178°; Si2-C5-C7-C8 180°; C5-C7-C8-C9 -92°, 0.0
2: C1-Si2-C5-O6 174°; Si2-C5-O6-H25 -60°; Si2-C5-C7-C8 62°; C5-C7-C8-C9 75°, 5.7
3: C1-Si2-C5-O6 -45°; Si2-C5-O6-H25 -178°; Si2-C5-C7-C8 -62°; C5-C7-C8-C9 116°, 5.8
4: C1-Si2-C5-O6 -171°; Si2-C5-O6-H25 67°; Si2-C5-C7-C8 -172°; C5-C7-C8-C9 -80°, 9.0